## Bonds broken and formed (calculated, gas phase, 298.15 K, bond dissociation enthalpies in kcal/mol, machine-learned potential, ±0.5 kcal/mol)

C=C(COC=C[SiH3])B(O)O + hydrogen, [H][H] -> COC=C[SiH3] + C=CB(O)O: ΔH -3.9 kcal/mol
  broken: C-C in C=C(COC=C[SiH3])B(O)O 93.7, H-H in hydrogen, [H][H] 104.1
  formed: C-H in COC=C[SiH3] 98.8, C-H in C=CB(O)O 102.9